**Conformers (calculated, isolated molecules, atoms numbered as in the SMILES, hydrogens last, ±0.004 eV)**

CO[C@]1(C=O)C[C@](F)([Si](C)(C)C)C[C@H](C(F)(F)F)[C@@H]1Cl

conformer: shape | energy above the lowest (eV)
1: C1-O2-C3-C4 -69°; O2-C3-C4-O5 109°; C6-C7-Si9-C10 -64°; C13-C14-C15-F16 -49°; O2 on C3 equatorial; C4 on C3 axial; F8 on C7 axial; Si9 on C7 equatorial; C15 on C14 equatorial; Cl20 on C19 axial | 0.000
2: C1-O2-C3-C4 88°; O2-C3-C4-O5 105°; C6-C7-Si9-C10 178°; C13-C14-C15-F16 70°; O2 on C3 equatorial; C4 on C3 axial; F8 on C7 axial; Si9 on C7 equatorial; C15 on C14 equatorial; Cl20 on C19 axial | 0.186

COC1(C=O)CC1

1: C1-O2-C3-C4 77°; O2-C3-C4-O5 -176° | 0.000
2: C1-O2-C3-C4 -71°; O2-C3-C4-O5 2° | 0.014